## Isomers, calculated (isolated molecules, 298.15 K)

### C12H12O3S (±0.7 kcal/mol)

| isomer | enthalpy above the lowest of these (kcal/mol) |
| --- | --- |
| CS(=O)(=O)c1ccc2cccc(CO)c2c1 | 0.0 |
| COc1cccc2ccc(S(C)(=O)=O)cc12 | 5.3 |
| CS(=O)(=O)COc1ccc2ccccc2c1 | 7.7 |
| CS(=O)(=O)c1cccc(Cc2ccco2)c1 | 16.6 |
| CS(=O)(=O)c1cocc1Cc1ccccc1 | 16.9 |

### C7H10O2 (±0.19 kcal/mol)

| isomer | enthalpy above the lowest of these (kcal/mol) |
| --- | --- |
| C=C(C)/C=C/C(=O)OC | 0.0 |
| C=C(C)/C=C\C(=O)OC | 6.6 |

### C8H10O2 (±0.5 kcal/mol)

| isomer | enthalpy above the lowest of these (kcal/mol) |
| --- | --- |
| C[C@H]1C=C[C@@H](C(=O)O)C=C1 | 0.0 |
| C#C[C@@H]1C[C@@H](O)CCC1=O | 34.4 |
| C=C[C@@H]1C=C(OC(C)=O)C1 | 34.4 |
| C#CCC(=O)[C@@H](O)C(=C)C | 49.8 |
| CC(=O)[C@@H]1C=C([C@@H]2CO2)C1 | 57.1 |
| C#C/C=C/OCC(=C)OC | 78.8 |

### C7H9FS (±0.4 kcal/mol)

| isomer | enthalpy above the lowest of these (kcal/mol) |
| --- | --- |
| FCCCc1cccs1 | 0.0 |
| CC(C)c1cc(F)cs1 | 0.6 |
| CC(C)c1cscc1F | 0.9 |
| FC[C@H]1C=C[C@H](S)C=C1 | 17.2 |